# Bond lengths and angles, calculated (gas phase, atoms numbered as in the SMILES, hydrogens last)

## N#CCNC(=S)NO

| bond | length (Å) |
| --- | --- |
| N1#C2 | 1.155 |
| C2-C3 | 1.464 |
| C3-N4 | 1.446 |
| N4-C5 | 1.339 |
| C5=S6 | 1.652 |
| C5-N7 | 1.385 |
| N7-O8 | 1.416 |
| C3-H9 | 1.091 |
| C3-H10 | 1.089 |
| N4-H11 | 1.007 |
| N7-H12 | 1.010 |
| O8-H13 | 0.962 |

| angle | value (degrees) |
| --- | --- |
| N1-C2-C3 | 179.4 |
| C2-C3-N4 | 109.4 |
| C3-N4-C5 | 120.9 |
| N4-C5-S6 | 125.3 |
| N4-C5-N7 | 114.7 |
| S6-C5-N7 | 119.9 |
| C5-N7-O8 | 114.5 |

## N#CCNC(=S)NOC(F)(F)F

| bond | length (Å) |
| --- | --- |
| N1#C2 | 1.155 |
| C2-C3 | 1.472 |
| C3-N4 | 1.442 |
| N4-C5 | 1.342 |
| C5=S6 | 1.644 |
| C5-N7 | 1.396 |
| N7-O8 | 1.424 |
| O8-C9 | 1.371 |
| C9-F10 | 1.317 |
| C9-F11 | 1.321 |
| C9-F12 | 1.326 |
| C3-H13 | 1.087 |
| C3-H14 | 1.088 |
| N4-H15 | 1.006 |
| N7-H16 | 1.011 |

| angle | value (degrees) |
| --- | --- |
| N1-C2-C3 | 178.3 |
| C2-C3-N4 | 112.5 |
| C3-N4-C5 | 121.9 |
| N4-C5-S6 | 126.6 |
| N4-C5-N7 | 114.9 |
| S6-C5-N7 | 118.4 |
| C5-N7-O8 | 113.9 |
| N7-O8-C9 | 108.9 |
| O8-C9-F10 | 106.0 |
| O8-C9-F11 | 112.1 |
| O8-C9-F12 | 111.8 |
| F10-C9-F11 | 109.5 |
| F10-C9-F12 | 109.1 |
| F11-C9-F12 | 108.3 |